Calculated reaction thermochemistry (isolated molecules, 298.15 K, machine-learned potential, ±0.04 eV)

reaction: ΔH (eV) | Gibbs energy of reaction (eV)
C#Cc1ccc2cccc(C(=O)O)c2c1Cl + Cl (hydrogen chloride) -> C#Cc1ccc2cccc(C(=O)O)c2c1 + ClCl (chlorine): 0.901 | 0.876
C#Cc1ccc2ccc(Cl)c(C(=O)O)c2c1 + Cl (hydrogen chloride) -> C#Cc1ccc2cccc(C(=O)O)c2c1 + ClCl (chlorine): 1.085 | 1.072
C#Cc1ccc2cccc(C(=O)OC)c2c1 + O (water) -> C#Cc1ccc2cccc(C(=O)O)c2c1 + CO (methanol): 0.212 | 0.158
C#Cc1ccc2cccc(C(=O)O)c2c1[N+](=O)[O-] + O (water) -> C#Cc1ccc2cccc(C(=O)O)c2c1 + O[N+](=O)[O-] (nitric acid): 0.836 | 0.748
O=C(CCl)NC1CCCCC1C(F)(F)F + Cl (hydrogen chloride) -> CC(=O)NC1CCCCC1C(F)(F)F + ClCl (chlorine): 1.177 | 1.135
CC(=O)O (acetic acid) + NC1CCCCC1C(F)(F)F -> CC(=O)NC1CCCCC1C(F)(F)F + O (water): -0.198 | -0.130
CC(=O)NC1CCCCC1C + FC(F)F (fluoroform) -> CC(=O)NC1CCCCC1C(F)(F)F + C (methane): -0.322 | -0.215
CC(=O)NC1CCCCC1(Cl)C(F)(F)F + Cl (hydrogen chloride) -> CC(=O)NC1CCCCC1C(F)(F)F + ClCl (chlorine): 1.234 | 1.203